**Computed reaction enthalpies from bond strengths (isolated molecules, 298.15 K, bond dissociation enthalpies in kJ/mol, ±2 kJ/mol)**

CC(=O)Nn1cccc1 + chloromethane, CCl -> methane, C + O=C(CCl)Nn1cccc1
Broken: H-C in CC(=O)Nn1cccc1 410, C-Cl in chloromethane, CCl 350
Formed: H-C in methane, C 438, C-Cl in O=C(CCl)Nn1cccc1 322
ΔH = 760 - 760 = 0 kJ/mol

C=COC(C=C)C(F)F + water, O -> C=COC(O)C=C + FCF
Broken: C-C in C=COC(C=C)C(F)F 321, O-H in water, O 496
Formed: C-O in C=COC(O)C=C 353, C-H in FCF 425
ΔH = 817 - 778 = 39 kJ/mol

NC1=NOCC1 + ammonia, N -> hydrazine, NN + C1=NOCC1
Broken: N-C in NC1=NOCC1 451, N-H in ammonia, N 449
Formed: N-N in hydrazine, NN 274, C-H in C1=NOCC1 473
ΔH = 900 - 747 = 153 kJ/mol